Calculated positions (Å), a relaxed molecule. Atoms in no particular order

atom x y z
H1 -1.45 -1.92 1.92
C2 1.67 -0.56 -1.69
C3 3.81 -0.93 -1.38
H4 -0.34 -0.26 -2.09
H5 -2.05 1.58 2.94
H6 -2.97 1.93 1.46
H7 -2.84 -1.35 2.85
C8 -2.71 1.15 2.16
H9 -1.84 1.47 -0.70
H10 -3.62 0.81 2.64
N11 -2.09 0.03 1.47
H12 0.28 2.06 -1.87
H13 -0.97 -1.44 -0.22
H14 -0.99 2.56 0.41
H15 4.72 -0.87 -0.80
C16 0.34 -0.05 -1.27
H17 -1.21 -0.76 3.25
C18 -0.93 1.60 -0.10
H19 1.53 -1.44 -3.67
C20 3.52 -1.42 -2.61
H21 -0.10 0.70 1.67
C22 -1.88 -1.05 2.42
C23 2.12 -1.18 -2.81
H24 1.20 1.73 -0.40
H25 4.21 -1.90 -3.28
C26 -0.82 0.42 0.87
C27 0.31 1.45 -0.97
H28 0.59 -1.23 0.56
O29 2.70 -0.40 -0.80
C30 -0.20 -0.71 0.02

Bonds of each atom but hydrogen, with their lengths:
C2: C16 1.49, C23 1.36, O29 1.37
C3: H15 1.08, C20 1.36, O29 1.36
C8: H5 1.11, H6 1.08, H10 1.08, N11 1.45
N11: C8 1.45, C22 1.45, C26 1.46
C16: C2 1.49, H4 1.09, C27 1.53, C30 1.55
C18: H9 1.10, H14 1.09, C26 1.53, C27 1.52
C20: C3 1.36, C23 1.43, H25 1.07
C22: H1 1.09, H7 1.09, N11 1.45, H17 1.11
C23: C2 1.36, H19 1.07, C20 1.43
C26: N11 1.46, C18 1.53, H21 1.11, C30 1.54
C27: H12 1.09, C16 1.53, C18 1.52, H24 1.09
O29: C2 1.37, C3 1.36
C30: H13 1.09, C16 1.55, C26 1.54, H28 1.09

Aromatic bonds: C2:C23, C2:O29, C3:C20, C3:O29, C20:C23

C16 [C@@H]: H4, C2, C30 clockwise seen from C27

SMILES: CN(C)[C@@H]1CC[C@@H](c2ccco2)C1

Atoms in the order of the SMILES: C22, N11, C8, C26, C18, C27, C16, C2, C23, C20, C3, O29, C30